(AgBr)10 clusters by shape (from a machine-learned potential, ±0.017 eV), computed

| shape | neighbours per atom | length × width × height (Å) | energy above the lowest of the shapes tried (eV) |
| --- | --- | --- | --- |
| irregular | 3.0 | 9.1 × 5.9 × 4.3 | 0.00 |
| stack of 2 rings of 10 atoms | 3.0 | 8.3 × 8.1 × 3.4 | 0.77 |

Lowest (Å):
20
Ag10Br10
Ag      0.562     -0.049      1.840
Br     -1.514     -0.211      3.231
Ag      0.379      0.030      4.992
Br     -0.956     -0.906      7.320
Ag      1.214     -0.813      8.555
Br     -0.062      2.913      0.780
Ag     -0.423      2.442      3.256
Br     -0.170      2.954      5.746
Ag     -0.798      1.383      8.349
Br     -0.680      3.370      9.842
Br      2.828     -0.289      0.820
Ag      3.140      0.211      3.295
Br      2.847     -0.268      5.788
Ag      3.428      1.331      8.409
Br      3.278     -0.651      9.902
Ag      2.182      2.699      1.851
Br      4.234      2.865      3.274
Ag      2.315      2.632      5.010
Br      3.608      3.603      7.350
Ag      1.412      3.526      8.540


(AgBr)12 clusters by shape (±1.7 kJ/mol)

| shape | neighbours per atom | length × width × height (Å) | energy above the lowest of the shapes tried (kJ/mol) |
| --- | --- | --- | --- |
| stack of 4 rings of 6 atoms | 3.5 | 8.5 × 5.9 × 5.1 | 0 |
| hollow cage | 3.0 | 11.3 × 4.6 × 4.6 | 19 |
| stack of 3 rings of 8 atoms | 3.3 | 6.6 × 6.6 × 6.2 | 57 |
| stack of 2 rings of 12 atoms | 3.0 | 9.5 × 9.5 × 3.5 | 158 |

Lowest (Å):
Ag (1.74, -0.00, 0.01); Br (1.44, 2.50, -0.22); Ag (-0.86, 1.49, 0.00); Br (-2.88, -0.02, -0.20); Ag (-0.85, -1.51, 0.02); Br (1.47, -2.51, -0.18); Br (2.98, 0.02, 2.73); Ag (0.90, 1.56, 2.64); Br (-1.48, 2.58, 2.71); Ag (-1.80, 0.00, 2.64); Br (-1.48, -2.57, 2.73); Ag (0.92, -1.56, 2.65); Ag (1.80, -0.00, 5.47); Br (1.49, 2.57, 5.40); Ag (-0.90, 1.56, 5.46); Br (-2.97, 0.01, 5.38); Ag (-0.91, -1.56, 5.47); Br (1.49, -2.57, 5.39); Br (2.87, -0.02, 8.32); Ag (0.86, 1.49, 8.11); Br (-1.45, 2.50, 8.32); Ag (-1.75, 0.00, 8.10); Br (-1.47, -2.50, 8.29); Ag (0.84, -1.51, 8.10)


(RbCl)14 clusters by shape (machine-learned potential, ±0.017 eV)

shape: irregular, hollow cage
neighbours per atom: 3.6, 3.0
length × width × height (Å): 17.8 × 6.0 × 4.6, 10.6 × 10.2 × 8.2
energy above the lowest of the shapes tried (eV): 0.00, 0.81

Lowest (Å):
atom,x,y,z
Cl,0.638,2.957,8.630
Rb,1.793,0.127,8.973
Rb,-2.192,1.775,8.809
Cl,-1.046,-1.068,9.080
Rb,0.671,2.664,5.489
Cl,1.883,-0.270,5.903
Cl,-2.319,1.485,5.726
Cl,0.559,2.204,2.349
Rb,-2.363,1.207,2.605
Rb,-1.066,-1.443,5.958
Rb,1.999,-0.597,2.767
Cl,-1.064,-1.724,2.764
Rb,0.618,1.096,-0.709
Cl,3.389,-0.308,0.010
Cl,-2.717,0.731,-0.480
Cl,0.159,2.174,-3.652
Rb,-2.915,2.062,-3.293
Rb,-2.016,-2.284,-0.139
Rb,3.262,-1.744,-2.650
Cl,0.207,-1.912,-2.182
Rb,2.158,2.438,-5.946
Cl,3.041,-0.538,-5.535
Cl,-3.124,0.495,-5.880
Cl,-0.388,-2.404,-7.914
Rb,-1.928,0.149,-8.671
Rb,-0.306,-0.838,-5.111
Rb,2.343,-1.258,-8.477
Cl,0.908,1.483,-8.590


KF clusters by size (errors not measured)

| units | neighbours per atom | mean bond (Å) | binding energy per unit, from single units (eV) |
| --- | --- | --- | --- |
| 2 | 2.0 | 2.36 | 1.08 |
| 3 | 2.0 | 2.36 | 1.29 |
| 4 | 3.0 | 2.46 | 1.63 |
| 5 | 3.0 | 2.48 | 1.60 |
| 6 | 3.3 | 2.50 | 1.77 |
| 8 | 3.5 | 2.51 | 1.84 |